**Calculated bond lengths and angles of N[C@@H](NC(=O)N[C@@H]1CCCN1)c1cc[nH]n1 (gas phase, atoms numbered as in the SMILES, hydrogens last)**

{"bond": "N1-C2", "length_angstrom": 1.451}
{"bond": "C2-N3", "length_angstrom": 1.450}
{"bond": "N3-C4", "length_angstrom": 1.353}
{"bond": "C4=O5", "length_angstrom": 1.226}
{"bond": "C4-N6", "length_angstrom": 1.389}
{"bond": "N6-C7", "length_angstrom": 1.451}
{"bond": "C7-C8", "length_angstrom": 1.550}
{"bond": "C8-C9", "length_angstrom": 1.536}
{"bond": "C9-C10", "length_angstrom": 1.525}
{"bond": "C10-N11", "length_angstrom": 1.459}
{"bond": "C2-C12", "length_angstrom": 1.500}
{"bond": "C12:C13", "length_angstrom": 1.411}
{"bond": "C13:C14", "length_angstrom": 1.374}
{"bond": "C14:N15", "length_angstrom": 1.352}
{"bond": "N15:N16", "length_angstrom": 1.345}
{"bond": "N11-C7", "length_angstrom": 1.460}
{"bond": "N16:C12", "length_angstrom": 1.330}

{"angle": "N1-C2-N3", "value_degrees": 115.9}
{"angle": "N1-C2-C12", "value_degrees": 109.2}
{"angle": "N3-C2-C12", "value_degrees": 108.8}
{"angle": "C2-N3-C4", "value_degrees": 119.5}
{"angle": "N3-C4-O5", "value_degrees": 123.3}
{"angle": "N3-C4-N6", "value_degrees": 115.4}
{"angle": "O5-C4-N6", "value_degrees": 121.2}
{"angle": "C4-N6-C7", "value_degrees": 123.3}
{"angle": "N6-C7-C8", "value_degrees": 116.8}
{"angle": "N6-C7-N11", "value_degrees": 111.1}
{"angle": "C8-C7-N11", "value_degrees": 103.7}
{"angle": "C7-C8-C9", "value_degrees": 105.3}
{"angle": "C8-C9-C10", "value_degrees": 103.2}
{"angle": "C9-C10-N11", "value_degrees": 101.7}